**Computed effects of one substituent (gas phase, 298.15 K, machine-learned potential, ±2 kJ/mol)**

Bond dissociation enthalpy:

substituent: molecule | product | bond dissociation enthalpy (kJ/mol)
- nitro: 2-nitropyridine, O=[N+]([O-])c1ccccn1 | O=[N+]([O-])c1ccc[c]n1 + [H] | 456
- phenyl: 2-phenylpyridine, c1ccc(-c2ccccn2)cc1 | [c]1cccc(-c2ccccc2)n1 + [H] | 447
- methoxy: 2-methoxypyridine, COc1ccccn1 | COc1ccc[c]n1 + [H] | 452
- hydroxymethyl: 2-hydroxymethylpyridine, OCc1ccccn1 | OCc1ccc[c]n1 + [H] | 454
- ethyl: 2-ethylpyridine, CCc1ccccn1 | CCc1ccc[c]n1 + [H] | 447
- carbamoyl: 2-carbamoylpyridine, NC(=O)c1ccccn1 | NC(=O)c1ccc[c]n1 + [H] | 453
- isopropyl: 2-isopropylpyridine, CC(C)c1ccccn1 | CC(C)c1ccc[c]n1 + [H] | 447
- vinyl: 2-vinylpyridine, C=Cc1ccccn1 | C=Cc1ccc[c]n1 + [H] | 447
- aminomethyl: 2-aminomethylpyridine, NCc1ccccn1 | NCc1ccc[c]n1 + [H] | 447
- acetoxy: 2-acetoxypyridine, CC(=O)Oc1ccccn1 | CC(=O)Oc1ccc[c]n1 + [H] | 453
- chloro: 2-chloropyridine, Clc1ccccn1 | Clc1ccc[c]n1 + [H] | 453
- mercapto: 2-mercaptopyridine, Sc1ccccn1 | Sc1ccc[c]n1 + [H] | 451
- methylthio: 2-methylthiopyridine, CSc1ccccn1 | CSc1ccc[c]n1 + [H] | 450
- amino: 2-aminopyridine, Nc1ccccn1 | Nc1ccc[c]n1 + [H] | 450
- carboxy: 2-carboxypyridine, O=C(O)c1ccccn1 | O=C(O)c1ccc[c]n1 + [H] | 457
- fluoro: 2-fluoropyridine, Fc1ccccn1 | Fc1ccc[c]n1 + [H] | 455
- methylsulfonyl: 2-methylsulfonylpyridine, CS(=O)(=O)c1ccccn1 | CS(=O)(=O)c1ccc[c]n1 + [H] | 455
- H: pyridine, c1ccncc1 | [c]1ccccn1 + [H] | 449
- acetamido: 2-acetamidopyridine, CC(=O)Nc1ccccn1 | CC(=O)Nc1ccc[c]n1 + [H] | 452
- bromo: 2-bromopyridine, Brc1ccccn1 | Brc1ccc[c]n1 + [H] | 453
- cyclopropyl: 2-cyclopropylpyridine, c1ccc(C2CC2)nc1 | [c]1cccc(C2CC2)n1 + [H] | 448
- hydroxy: 2-hydroxypyridine, Oc1ccccn1 | Oc1ccc[c]n1 + [H] | 454
- cyano: 2-cyanopyridine, N#Cc1ccccn1 | N#Cc1ccc[c]n1 + [H] | 453
- trifluoromethyl: 2-trifluoromethylpyridine, FC(F)(F)c1ccccn1 | FC(F)(F)c1ccc[c]n1 + [H] | 453
- tert-butyl: 2-tert-butylpyridine, CC(C)(C)c1ccccn1 | CC(C)(C)c1ccc[c]n1 + [H] | 445
- dimethylamino: 2-dimethylaminopyridine, CN(C)c1ccccn1 | CN(C)c1ccc[c]n1 + [H] | 446
- benzyl: 2-benzylpyridine, c1ccc(Cc2ccccn2)cc1 | [c]1cccc(Cc2ccccc2)n1 + [H] | 448
- formyl: 2-formylpyridine, O=Cc1ccccn1 | O=Cc1ccc[c]n1 + [H] | 452
- ethynyl: 2-ethynylpyridine, C#Cc1ccccn1 | C#Cc1ccc[c]n1 + [H] | 449
- methoxycarbonyl: 2-methoxycarbonylpyridine, COC(=O)c1ccccn1 | COC(=O)c1ccc[c]n1 + [H] | 450
- acetyl: 2-acetylpyridine, CC(=O)c1ccccn1 | CC(=O)c1ccc[c]n1 + [H] | 451

substituent: molecule, product, bond dissociation enthalpy (kJ/mol)
- tert-butyl: CC(C)(C)N(S)C(=O)O, CC(C)(C)[N]S + O=[C]O, 319
- acetyl: CC(=O)N(S)C(=O)O, CC(=O)[N]S + O=[C]O, 324
- H: O=C(O)NS, O=[C]O + [NH]S, 341
- 4-nitrophenyl: O=C(O)N(S)c1ccc([N+](=O)[O-])cc1, O=[C]O + O=[N+]([O-])c1ccc([N]S)cc1, 298
- propargyl: C#CCN(S)C(=O)O, C#CC[N]S + O=[C]O, 340
- hydroxy: O=C(O)N(O)S, O=[C]O + O[N]S, 289

Proton affinity:

substituent: molecule | product | proton affinity (kJ/mol)
- amino: Nc1ccc(C2CC2)cn1 | Nc1ccc(C2CC2)c[nH+]1 | 965
- ethyl: CCc1ccc(C2CC2)cn1 | CCc1ccc(C2CC2)c[nH+]1 | 971
- aminomethyl: NCc1ccc(C2CC2)cn1 | NCc1ccc(C2CC2)c[nH+]1 | 999
- carbamoyl: NC(=O)c1ccc(C2CC2)cn1 | NC(=O)c1ccc(C2CC2)c[nH+]1 | 940
- trifluoromethyl: FC(F)(F)c1ccc(C2CC2)cn1 | FC(F)(F)c1ccc(C2CC2)c[nH+]1 | 907
- phenyl: c1ccc(-c2ccc(C3CC3)cn2)cc1 | c1ccc(-c2ccc(C3CC3)c[nH+]2)cc1 | 973
- methylthio: CSc1ccc(C2CC2)cn1 | CSc1ccc(C2CC2)c[nH+]1 | 954
- acetoxy: CC(=O)Oc1ccc(C2CC2)cn1 | CC(=O)Oc1ccc(C2CC2)c[nH+]1 | 956
- dimethylamino: CN(C)c1ccc(C2CC2)cn1 | CN(C)c1ccc(C2CC2)c[nH+]1 | 988
- acetamido: CC(=O)Nc1ccc(C2CC2)cn1 | CC(=O)Nc1ccc(C2CC2)c[nH+]1 | 973
- chloro: Clc1ccc(C2CC2)cn1 | Clc1ccc(C2CC2)c[nH+]1 | 923
- formyl: O=Cc1ccc(C2CC2)cn1 | O=Cc1ccc(C2CC2)c[nH+]1 | 931
- bromo: Brc1ccc(C2CC2)cn1 | Brc1ccc(C2CC2)c[nH+]1 | 927
- nitro: O=[N+]([O-])c1ccc(C2CC2)cn1 | O=[N+]([O-])c1ccc(C2CC2)c[nH+]1 | 897
- vinyl: C=Cc1ccc(C2CC2)cn1 | C=Cc1ccc(C2CC2)c[nH+]1 | 960
- cyclopropyl: c1cc(C2CC2)ncc1C1CC1 | c1cc(C2CC2)[nH+]cc1C1CC1 | 973
- methylsulfonyl: CS(=O)(=O)c1ccc(C2CC2)cn1 | CS(=O)(=O)c1ccc(C2CC2)c[nH+]1 | 921
- cyano: N#Cc1ccc(C2CC2)cn1 | N#Cc1ccc(C2CC2)c[nH+]1 | 896
- tert-butyl: CC(C)(C)c1ccc(C2CC2)cn1 | CC(C)(C)c1ccc(C2CC2)c[nH+]1 | 978
- hydroxy: Oc1ccc(C2CC2)cn1 | Oc1ccc(C2CC2)c[nH+]1 | 932
- methoxy: COc1ccc(C2CC2)cn1 | COc1ccc(C2CC2)c[nH+]1 | 951
- carboxy: O=C(O)c1ccc(C2CC2)cn1 | O=C(O)c1ccc(C2CC2)c[nH+]1 | 934
- ethynyl: C#Cc1ccc(C2CC2)cn1 | C#Cc1ccc(C2CC2)c[nH+]1 | 951
- isopropyl: CC(C)c1ccc(C2CC2)cn1 | CC(C)c1ccc(C2CC2)c[nH+]1 | 972
- H: 3-cyclopropylpyridine, c1cncc(C2CC2)c1 | c1c[nH+]cc(C2CC2)c1 | 951
- benzyl: c1ccc(Cc2ccc(C3CC3)cn2)cc1 | c1ccc(Cc2ccc(C3CC3)c[nH+]2)cc1 | 985
- acetyl: CC(=O)c1ccc(C2CC2)cn1 | CC(=O)c1ccc(C2CC2)c[nH+]1 | 950
- mercapto: Sc1ccc(C2CC2)cn1 | Sc1ccc(C2CC2)c[nH+]1 | 939
- fluoro: Fc1ccc(C2CC2)cn1 | Fc1ccc(C2CC2)c[nH+]1 | 905
- hydroxymethyl: OCc1ccc(C2CC2)cn1 | OCc1ccc(C2CC2)c[nH+]1 | 970
- methoxycarbonyl: COC(=O)c1ccc(C2CC2)cn1 | COC(=O)c1ccc(C2CC2)c[nH+]1 | 960